Conformers (computed, isolated molecules, atoms numbered as in the SMILES, hydrogens last, ±0.1 kcal/mol)

C=C(/C=C/NC(C)=O)N(C)C

{"conformer": "1", "shape": "C1-C2-C3-C4 -158°; C3-C4-N5-C6 178°; C4-N5-C6-C7 -180°; C1-C2-N9-C10 10°", "energy_above_the_lowest_kcal_per_mol": 0.00}
{"conformer": "2", "shape": "C1-C2-C3-C4 -41°; C3-C4-N5-C6 177°; C4-N5-C6-C7 178°; C1-C2-N9-C10 133°", "energy_above_the_lowest_kcal_per_mol": 0.20}
{"conformer": "3", "shape": "C1-C2-C3-C4 158°; C3-C4-N5-C6 178°; C4-N5-C6-C7 2°; C1-C2-N9-C10 116°", "energy_above_the_lowest_kcal_per_mol": 0.89}
{"conformer": "4", "shape": "C1-C2-C3-C4 -157°; C3-C4-N5-C6 2°; C4-N5-C6-C7 178°; C1-C2-N9-C10 11°", "energy_above_the_lowest_kcal_per_mol": 1.83}

C=C(/C=C\NC(C)=O)N(C)C

{"conformer": "1", "shape": "C1-C2-C3-C4 149°; C3-C4-N5-C6 -179°; C4-N5-C6-C7 180°; C1-C2-N9-C10 121°", "energy_above_the_lowest_kcal_per_mol": 0.00}
{"conformer": "2", "shape": "C1-C2-C3-C4 149°; C3-C4-N5-C6 -179°; C4-N5-C6-C7 177°; C1-C2-N9-C10 -7°", "energy_above_the_lowest_kcal_per_mol": 0.03}
{"conformer": "3", "shape": "C1-C2-C3-C4 48°; C3-C4-N5-C6 175°; C4-N5-C6-C7 -176°; C1-C2-N9-C10 -1°", "energy_above_the_lowest_kcal_per_mol": 1.84}
{"conformer": "4", "shape": "C1-C2-C3-C4 149°; C3-C4-N5-C6 180°; C4-N5-C6-C7 0°; C1-C2-N9-C10 122°", "energy_above_the_lowest_kcal_per_mol": 1.85}
{"conformer": "5", "shape": "C1-C2-C3-C4 59°; C3-C4-N5-C6 177°; C4-N5-C6-C7 -178°; C1-C2-N9-C10 10°", "energy_above_the_lowest_kcal_per_mol": 3.59}

C=C(/C=C/NC(C)=O)OC(F)(F)F

{"conformer": "1", "shape": "C1-C2-C3-C4 -180°; C3-C4-N5-C6 -180°; C4-N5-C6-C7 -178°; C1-C2-O9-C10 1°; C2-O9-C10-F11 179°", "energy_above_the_lowest_kcal_per_mol": 0.00}
{"conformer": "2", "shape": "C1-C2-C3-C4 180°; C3-C4-N5-C6 180°; C4-N5-C6-C7 0°; C1-C2-O9-C10 0°; C2-O9-C10-F11 -180°", "energy_above_the_lowest_kcal_per_mol": 0.63}
{"conformer": "3", "shape": "C1-C2-C3-C4 180°; C3-C4-N5-C6 -1°; C4-N5-C6-C7 -178°; C1-C2-O9-C10 0°; C2-O9-C10-F11 -180°", "energy_above_the_lowest_kcal_per_mol": 0.64}
{"conformer": "4", "shape": "C1-C2-C3-C4 -180°; C3-C4-N5-C6 -178°; C4-N5-C6-C7 0°; C1-C2-O9-C10 74°; C2-O9-C10-F11 52°", "energy_above_the_lowest_kcal_per_mol": 0.96}
{"conformer": "5", "shape": "C1-C2-C3-C4 -34°; C3-C4-N5-C6 178°; C4-N5-C6-C7 178°; C1-C2-O9-C10 -6°; C2-O9-C10-F11 64°", "energy_above_the_lowest_kcal_per_mol": 2.09}

C=C(/C=C/NC(C)=O)c1ccccc1

{"conformer": "1", "shape": "C1-C2-C3-C4 -171°; C3-C4-N5-C6 178°; C4-N5-C6-C7 -178°; C1-C2-C9-C10 -126°", "energy_above_the_lowest_kcal_per_mol": 0.00}
{"conformer": "2", "shape": "C1-C2-C3-C4 171°; C3-C4-N5-C6 -179°; C4-N5-C6-C7 0°; C1-C2-C9-C10 122°", "energy_above_the_lowest_kcal_per_mol": 0.61}
{"conformer": "3", "shape": "C1-C2-C3-C4 38°; C3-C4-N5-C6 -177°; C4-N5-C6-C7 -177°; C1-C2-C9-C10 34°", "energy_above_the_lowest_kcal_per_mol": 1.26}
{"conformer": "4", "shape": "C1-C2-C3-C4 38°; C3-C4-N5-C6 -177°; C4-N5-C6-C7 179°; C1-C2-C9-C10 35°", "energy_above_the_lowest_kcal_per_mol": 1.26}
{"conformer": "5", "shape": "C1-C2-C3-C4 180°; C3-C4-N5-C6 -1°; C4-N5-C6-C7 -177°; C1-C2-C9-C10 89°", "energy_above_the_lowest_kcal_per_mol": 2.04}

C=C(/C=C\NC(C)=O)c1ccccc1

{"conformer": "1", "shape": "C1-C2-C3-C4 158°; C3-C4-N5-C6 178°; C4-N5-C6-C7 -177°; C1-C2-C9-C10 127°", "energy_above_the_lowest_kcal_per_mol": 0.00}
{"conformer": "2", "shape": "C1-C2-C3-C4 46°; C3-C4-N5-C6 176°; C4-N5-C6-C7 -175°; C1-C2-C9-C10 33°", "energy_above_the_lowest_kcal_per_mol": 1.05}
{"conformer": "3", "shape": "C1-C2-C3-C4 44°; C3-C4-N5-C6 179°; C4-N5-C6-C7 -177°; C1-C2-C9-C10 -147°", "energy_above_the_lowest_kcal_per_mol": 1.08}
{"conformer": "4", "shape": "C1-C2-C3-C4 46°; C3-C4-N5-C6 177°; C4-N5-C6-C7 -179°; C1-C2-C9-C10 33°", "energy_above_the_lowest_kcal_per_mol": 1.09}
{"conformer": "5", "shape": "C1-C2-C3-C4 45°; C3-C4-N5-C6 177°; C4-N5-C6-C7 4°; C1-C2-C9-C10 32°", "energy_above_the_lowest_kcal_per_mol": 2.79}

C=C(/C=C/NC(C)=O)c1cccs1

{"conformer": "1", "shape": "C1-C2-C3-C4 -170°; C3-C4-N5-C6 176°; C4-N5-C6-C7 -179°; C1-C2-C9-C10 -136°", "energy_above_the_lowest_kcal_per_mol": 0.00}
{"conformer": "2", "shape": "C1-C2-C3-C4 40°; C3-C4-N5-C6 -177°; C4-N5-C6-C7 178°; C1-C2-C9-C10 -158°", "energy_above_the_lowest_kcal_per_mol": 0.92}
{"conformer": "3", "shape": "C1-C2-C3-C4 -170°; C3-C4-N5-C6 178°; C4-N5-C6-C7 0°; C1-C2-C9-C10 49°", "energy_above_the_lowest_kcal_per_mol": 0.96}
{"conformer": "4", "shape": "C1-C2-C3-C4 38°; C3-C4-N5-C6 -177°; C4-N5-C6-C7 -177°; C1-C2-C9-C10 29°", "energy_above_the_lowest_kcal_per_mol": 1.35}
{"conformer": "5", "shape": "C1-C2-C3-C4 -169°; C3-C4-N5-C6 -2°; C4-N5-C6-C7 -177°; C1-C2-C9-C10 51°", "energy_above_the_lowest_kcal_per_mol": 1.97}